# Computed geometry (isolated molecules, Å, at the energy minimum)

## CC(=O)OCC(=O)OCN, C5H9NO4

Rotational constants (GHz): 3.864, 0.588, 0.583

19
C5H9NO4
H 1.18 2.89 -0.71
C -1.54 -1.80 0.20
H 2.86 2.52 1.65
H 0.59 2.63 0.95
H -2.70 -3.28 -0.80
H 3.40 2.77 0.12
C -2.86 -2.37 -0.22
O 1.47 0.99 0.05
H -3.46 -2.57 0.65
C 1.41 2.44 0.25
O -1.24 -1.46 1.32
O -0.69 1.02 -0.57
N 2.63 2.93 0.76
C 0.33 0.43 -0.36
H 1.18 -1.23 -1.40
C 0.53 -1.06 -0.54
H 0.98 -1.48 0.35
O -0.70 -1.70 -0.85
H -3.36 -1.65 -0.87

## C#C[C@@H]1C[C@@](CO)(CCc2cc(CCO)[nH]n2)[C@@H]1S, C14H20N2O2S

Rotational constants (GHz): 0.544, 0.269, 0.222

39
C14H20N2O2S
C 2.50 0.06 0.19
H -0.30 1.57 -1.19
O -1.84 -3.35 0.18
C -2.51 -0.77 1.46
C 2.33 2.06 -1.30
H -3.50 0.56 0.15
H 2.90 -0.42 -0.71
H 1.01 2.06 -3.12
C 2.79 -0.50 -3.76
H 2.02 2.58 1.38
H 3.32 -1.25 -4.30
C -3.42 -1.95 1.39
H -0.80 -1.27 2.75
H 0.50 2.88 0.55
H -3.31 -2.23 -0.75
H -1.22 -2.62 0.10
C 1.49 1.39 -2.42
C 1.13 2.09 0.96
C 0.39 1.41 2.11
H 0.78 -1.34 -2.11
H 3.41 1.92 -1.37
H 2.10 3.12 -1.22
H 3.35 0.44 0.76
N -1.74 1.27 0.87
C -3.14 -2.81 0.16
H -3.29 -2.55 2.28
C 1.61 1.23 -0.21
H 0.13 2.18 2.84
H -3.82 -3.66 0.15
H 1.03 0.69 2.61
N -2.72 0.35 0.74
O 1.87 -0.90 1.02
H 1.09 -1.22 0.55
C 2.20 0.36 -3.16
H -4.47 -1.62 1.37
S -0.24 -0.74 -1.46
C 0.54 0.88 -1.29
C -0.86 0.70 1.70
C -1.31 -0.58 2.10

## O=[N+]([O-])[C@H]1CC[C@H](C(F)F)CC1, C7H11F2NO2

Rotational constants (GHz): 2.495, 0.418, 0.389

23
C7H11F2NO2
O -0.60 -2.72 -2.07
N -1.12 -1.63 -2.25
H -2.29 -1.13 0.13
C -0.78 -0.54 -1.28
C 1.02 1.51 2.06
H 1.00 0.03 -2.35
H 2.17 0.99 -0.37
C -0.84 0.13 1.12
F 0.69 1.13 3.32
H -0.72 -1.89 0.37
H -1.13 -0.17 2.12
H -1.38 1.05 0.89
H 1.25 -1.20 -1.11
C 1.09 0.81 -0.34
H 1.21 -0.47 1.39
O -1.90 -1.36 -3.15
H 0.61 1.75 -0.61
C -1.21 -0.95 0.12
H -1.34 0.32 -1.63
F 2.36 1.73 2.05
H 0.53 2.46 1.85
C 0.66 0.42 1.08
C 0.72 -0.27 -1.34

## C[S@@](=O)CN=C=N, C3H6N2OS

Rotational constants (GHz): 4.059, 1.594, 1.421

13
C3H6N2OS
H 1.25 1.01 0.79
N 0.21 0.05 -1.35
H -0.55 -1.88 -0.93
H -2.25 1.93 -1.46
C -0.83 0.66 -1.59
H 1.18 -1.63 -0.59
H 2.07 -0.41 1.53
C 1.17 0.21 1.53
S -0.26 -0.80 1.15
H 1.00 0.62 2.52
O -1.41 0.12 1.05
C 0.20 -1.16 -0.59
N -1.78 1.27 -2.06

## C=CCC(=C)/C=C/F, C7H9F

Rotational constants (GHz): 2.217, 1.550, 0.964

17
C7H9F
C -0.56 0.04 -0.90
H 2.43 -0.93 0.70
C -1.57 0.21 0.21
C 0.62 -0.81 -0.51
H 1.61 -2.66 -0.73
H 0.07 -2.45 -1.73
C 1.60 -0.29 0.44
H -1.05 -0.43 -1.75
H -0.23 1.03 -1.23
C -2.07 1.38 0.60
F 2.50 1.32 1.84
C 1.55 0.91 0.99
H 0.78 1.66 0.85
C 0.77 -2.04 -1.02
H -2.80 1.45 1.39
H -1.89 -0.70 0.70
H -1.75 2.31 0.13

## C=CCC(=C)/C=C\F, C7H9F

Rotational constants (GHz): 3.395, 1.236, 0.939

17
C7H9F
H -1.64 -1.88 1.48
H 1.74 2.59 -0.27
H 1.02 -0.78 -0.94
C 0.31 -2.43 1.36
H -2.69 0.03 0.68
C 0.49 1.24 -1.30
C -1.79 0.36 0.19
F 1.58 -2.25 0.95
H -1.82 1.29 -0.35
C -0.66 -0.35 0.28
H 1.38 0.29 0.39
C -0.68 -1.59 1.07
H 0.19 -3.32 1.95
C 0.63 0.07 -0.38
C 1.10 2.41 -1.12
H 0.98 3.22 -1.83
H -0.14 1.10 -2.17